Enthalpies of isomers, computed (gas phase, 298.15 K)

C18H25N3O3 (±4 kJ/mol):

isomer: enthalpy above the lowest of these (kJ/mol)
COC(=O)[C@@H]1CCC[C@@H](CNc2cncc3c2CCNC3)[C@H]1C=O: 0.0
CC(=O)N(C)c1c([C@@H](CCO)Cc2ccccn2)noc1C(C)C: 81.6

C9H15NO (±0.9 kJ/mol):

C1C[C@@H]2[C@@H]3COC[C@@H]3N[C@@H]2C1: 0.0
C1C[C@@H]2[C@@H]3COC[C@@H]3N[C@H]2C1: 35.3
C1C[C@@H]2[C@@H]3COC[C@H]3N[C@@H]2C1: 48.9
C1C[C@@H]2[C@@H]3COC[C@H]3N[C@H]2C1: 129.2

C5H8BrCl (±1.4 kJ/mol):

Cl[C@@H]1CCC[C@H]1Br: 0.0
Cl[C@@H]1CC[C@@H](Br)C1: 3.0
C=C(C)[C@@H](Cl)CBr: 59.0
C=C[C@@H](Br)CCCl: 67.7

C5H6BrF (±0.7 kJ/mol):

FC/C=C/C=C\Br: 0.0
FC/C=C/C=C/Br: 1.1
FC/C=C\C=C/Br: 7.7
FC/C=C\C=C\Br: 8.8

C12H12BrClO2 (±1.1 kJ/mol):

O=C(Oc1ccc(Cl)cc1)[C@@H]1CCC[C@@H]1Br: 0.0
O=C(Oc1ccc(Cl)cc1)[C@@H]1CCC[C@H]1Br: 2.5

C14H19N3O3 (±1.3 kJ/mol):

CCO[C@@H]1[C@@H]([C@@H](O)C#N)CCC[C@@H]1Oc1ccncn1: 0.0
CCO[C@@H]1[C@@H]([C@@H](O)C#N)CCC[C@H]1Oc1ccncn1: 4.4
CCO[C@@H]1[C@@H]([C@H](O)C#N)CCC[C@@H]1Oc1ccncn1: 10.7
CCO[C@@H]1[C@@H]([C@H](O)C#N)CCC[C@H]1Oc1ccncn1: 17.6